**Electron affinities of radicals (calculated, gas phase, 298.15 K, ±2 kJ/mol)**

radical: anion, electron affinity (kJ/mol)
c1nc2c(s1)CC[N]C2: c1nc2c(s1)CC[N-]C2, 112.0
CC[C]1CC(=O)NC1=O: CC[C-]1CC(=O)NC1=O, 189.4
CCC1[CH]C(=O)NC1=O: CCC1[CH-]C(=O)NC1=O, 208.5
CCC1CC(=O)[N]C1=O: CCC1CC(=O)[N-]C1=O, 391.0